Heats of reaction (calculated, gas phase, 298.15 K, ±0.9 kcal/mol):

reaction,type,ΔH (kcal/mol),Gibbs energy of reaction (kcal/mol)
CN(C)c1ccc2nc(C3CC3)[nH]c2c1 + chlorine (ClCl) → CN(C)c1ccc2nc(C3CC3Cl)[nH]c2c1 + hydrogen chloride (Cl),chlorination of a saturated carbon,-28.6,-27.7
CN(C)c1ccc2nc(C3CC3)[nH]c2c1 + nitric acid (O[N+](=O)[O-]) → CN(C)c1cc2[nH]c(C3CC3)nc2cc1[N+](=O)[O-] + water (O),nitration of the aromatic ring with nitric acid,-26.1,-24.3